## Calculated reaction enthalpies from bond strengths (isolated molecules, 298.15 K, bond dissociation enthalpies in kJ/mol, ±3 kJ/mol)

C=C(C)C(N)(O)Cc1ccc(C#N)cc1 + methane (C) -> methylamine (CN) + C=C(C)C(O)Cc1ccc(C#N)cc1; broken N-C in C=C(C)C(N)(O)Cc1ccc(C#N)cc1 316, C-H in methane (C) 438; formed N-C in methylamine (CN) 352, C-H in C=C(C)C(O)Cc1ccc(C#N)cc1 343; ΔH 754 - 695 = 59 kJ/mol